Conformers of O=[N+]([O-])c1cc(O)cc(OCc2nnon2)c1Cl, calculated (isolated molecules, atoms numbered as in the SMILES, hydrogens last, machine-learned potential, ±0.1 kcal/mol)

conformer	shape	ΔE (kcal/mol)
1	O1-N2-C4-C5 -132°; C5-C6-O7-H20 -2°; C8-C9-O10-C11 -3°; C9-O10-C11-C12 -73°; O10-C11-C12-N13 -59°	0.00
2	O1-N2-C4-C5 -133°; C5-C6-O7-H20 0°; C8-C9-O10-C11 4°; C9-O10-C11-C12 74°; O10-C11-C12-N13 64°	0.01
3	O1-N2-C4-C5 -46°; C5-C6-O7-H20 1°; C8-C9-O10-C11 1°; C9-O10-C11-C12 176°; O10-C11-C12-N13 -76°	0.11
4	O1-N2-C4-C5 -127°; C5-C6-O7-H20 179°; C8-C9-O10-C11 2°; C9-O10-C11-C12 75°; O10-C11-C12-N13 66°	0.45
5	O1-N2-C4-C5 -132°; C5-C6-O7-H20 -1°; C8-C9-O10-C11 -2°; C9-O10-C11-C12 -72°; O10-C11-C12-N13 116°	0.64